## Computed reaction enthalpies from bond strengths (isolated molecules, 298.15 K, bond dissociation enthalpies in kJ/mol, ±2 kJ/mol)

NC(O)(CCl)CCO + ammonia, N -> NCl + CC(N)(O)CCO; broken Cl-C in NC(O)(CCl)CCO 362, N-H in ammonia, N 449; formed Cl-N in NCl 256, C-H in CC(N)(O)CCO 432; ΔH 811 - 688 = 123 kJ/mol